Vibrations of CSC[C@H](C=O)C1CC1, C7H12OS, computed (gas phase, harmonic)

Harmonic vibrations (cm^-1): 56, 70, 81, 96, 133, 180, 197, 236, 272, 302, 379, 479, 637, 741, 746, 799, 833, 844, 869, 918, 939, 972, 984, 989, 1053, 1060, 1082, 1087, 1137, 1164, 1202, 1224, 1233, 1265, 1292, 1346, 1363, 1407, 1427, 1475, 1476, 1486, 1492, 1517, 1775, 2934, 3002, 3041, 3048, 3101, 3128, 3143, 3147, 3151, 3155, 3231, 3246
Zero-point energy: 111.0 kcal/mol
Entropy at 298.15 K (vibrations below 60 cm^-1 counted as 60): 434.2 J/(mol K)
Rotational constants (GHz): 1.676, 0.981, 0.646